Calculated reaction enthalpies from bond strengths (gas phase, 298.15 K, bond dissociation enthalpies in kcal/mol, ±0.5 kcal/mol):

OC(CBr)CC(F)(F)F + OO (hydrogen peroxide) → OC(O)CC(F)(F)F + OCBr
Broken: C-C in OC(CBr)CC(F)(F)F 86.6, O-O in OO (hydrogen peroxide) 50.1
Formed: C-O in OC(O)CC(F)(F)F 98.2, C-O in OCBr 95.0
ΔH = 136.7 - 193.2 = -56.5 kcal/mol